# Calculated tautomeric equilibria (gas phase, 298.15 K, machine-learned potential, ±0.6 kcal/mol)

{"tautomer_a": "COC(=O)COC(=O)NCOC(C)=O", "tautomer_b": "COC(=O)COC(O)=NCOC(C)=O", "delta_h_a_to_b_kcal_per_mol": 20.7, "delta_g_a_to_b_kcal_per_mol": 20.8, "b_at_equilibrium": "<1"}
{"tautomer_a": "COC(=O)COC(=O)NCOC(C)=O", "tautomer_b": "C=C(O)OCNC(=O)OCC(=O)OC", "delta_h_a_to_b_kcal_per_mol": 27.0, "delta_g_a_to_b_kcal_per_mol": 27.8, "b_at_equilibrium": "<1"}
{"tautomer_a": "COC(=O)COC(=O)NCOC(C)=O", "tautomer_b": "C=C(O)OCN=C(O)OCC(=O)OC", "delta_h_a_to_b_kcal_per_mol": 47.0, "delta_g_a_to_b_kcal_per_mol": 48.0, "b_at_equilibrium": "<1"}
{"tautomer_a": "COC(=O)COC(=O)NCOC(C)=O", "tautomer_b": "COC(O)=COC(=O)NCOC(C)=O", "delta_h_a_to_b_kcal_per_mol": 27.5, "delta_g_a_to_b_kcal_per_mol": 27.7, "b_at_equilibrium": "<1"}
{"tautomer_a": "CC(=O)CC(=O)C=CCC(=O)O", "tautomer_b": "C=C(O)CC(=O)CC=CC(=O)O", "delta_h_a_to_b_kcal_per_mol": 11.7, "delta_g_a_to_b_kcal_per_mol": 12.4, "b_at_equilibrium": "<1"}
{"tautomer_a": "CC(=O)CC(=O)C=CCC(=O)O", "tautomer_b": "C=C(O)C=C(O)C=CCC(=O)O", "delta_h_a_to_b_kcal_per_mol": 13.7, "delta_g_a_to_b_kcal_per_mol": 14.6, "b_at_equilibrium": "<1"}
{"tautomer_a": "CC(=O)CC(=O)C=CCC(=O)O", "tautomer_b": "CC(O)=CC(O)=CC=CC(=O)O", "delta_h_a_to_b_kcal_per_mol": 7.9, "delta_g_a_to_b_kcal_per_mol": 9.1, "b_at_equilibrium": "<1"}
{"tautomer_a": "CC(=O)CC(=O)C=CCC(=O)O", "tautomer_b": "CC(=O)CC(=O)C=CC=C(O)O", "delta_h_a_to_b_kcal_per_mol": 15.5, "delta_g_a_to_b_kcal_per_mol": 16.6, "b_at_equilibrium": "<1"}